Bond dissociation enthalpy by substituent, calculated (gas phase, 298.15 K, machine-learned potential, ±0.02 eV):

{"substituent": "ethynyl", "molecule": "C#CCc1cccc(P(C)(C)=O)c1", "product": "C#C[CH]c1cccc(P(C)(C)=O)c1 + [H]", "bond_dissociation_enthalpy_ev": 3.457}
{"substituent": "hydroxy", "molecule": "CP(C)(=O)c1cccc(CO)c1", "product": "CP(C)(=O)c1cccc([CH]O)c1 + [H]", "bond_dissociation_enthalpy_ev": 3.583}
{"substituent": "carboxy", "molecule": "CP(C)(=O)c1cccc(CC(=O)O)c1", "product": "CP(C)(=O)c1cccc([CH]C(=O)O)c1 + [H]", "bond_dissociation_enthalpy_ev": 3.630}
{"substituent": "cyclopropyl", "molecule": "CP(C)(=O)c1cccc(CC2CC2)c1", "product": "CP(C)(=O)c1cccc([CH]C2CC2)c1 + [H]", "bond_dissociation_enthalpy_ev": 3.714}
{"substituent": "fluoro", "molecule": "CP(C)(=O)c1cccc(CF)c1", "product": "CP(C)(=O)c1cccc([CH]F)c1 + [H]", "bond_dissociation_enthalpy_ev": 3.783}
{"substituent": "H", "molecule": "Cc1cccc(P(C)(C)=O)c1", "product": "[CH2]c1cccc(P(C)(C)=O)c1 + [H]", "bond_dissociation_enthalpy_ev": 3.893}
{"substituent": "benzyl", "molecule": "CP(C)(=O)c1cccc(CCc2ccccc2)c1", "product": "CP(C)(=O)c1cccc([CH]Cc2ccccc2)c1 + [H]", "bond_dissociation_enthalpy_ev": 3.905}

{"substituent": "carbamoyl", "molecule": "CS(=O)(=O)Oc1ccc(C(N)=O)cc1", "product": "CS(=O)(=O)Oc1c[c]c(C(N)=O)cc1 + [H]", "bond_dissociation_enthalpy_ev": 4.819}
{"substituent": "dimethylamino", "molecule": "CN(C)c1ccc(OS(C)(=O)=O)cc1", "product": "CN(C)c1[c]cc(OS(C)(=O)=O)cc1 + [H]", "bond_dissociation_enthalpy_ev": 4.839}
{"substituent": "isopropyl", "molecule": "CC(C)c1ccc(OS(C)(=O)=O)cc1", "product": "CC(C)c1[c]cc(OS(C)(=O)=O)cc1 + [H]", "bond_dissociation_enthalpy_ev": 4.872}
{"substituent": "H", "molecule": "methylsulfonyloxybenzene (CS(=O)(=O)Oc1ccccc1)", "product": "CS(=O)(=O)Oc1c[c]ccc1 + [H]", "bond_dissociation_enthalpy_ev": 4.907}
{"substituent": "formyl", "molecule": "CS(=O)(=O)Oc1ccc(C=O)cc1", "product": "CS(=O)(=O)Oc1c[c]c(C=O)cc1 + [H]", "bond_dissociation_enthalpy_ev": 4.932}
{"substituent": "carboxy", "molecule": "CS(=O)(=O)Oc1ccc(C(=O)O)cc1", "product": "CS(=O)(=O)Oc1c[c]c(C(=O)O)cc1 + [H]", "bond_dissociation_enthalpy_ev": 4.961}
{"substituent": "bromo", "molecule": "CS(=O)(=O)Oc1ccc(Br)cc1", "product": "CS(=O)(=O)Oc1c[c]c(Br)cc1 + [H]", "bond_dissociation_enthalpy_ev": 4.962}